Electron affinities of radicals (computed, gas phase, 298.15 K, machine-learned potential, ±1.8 kJ/mol)

radical: anion, electron affinity (kJ/mol)
- [NH]c1nnsn1: [NH-]c1nnsn1, 255